Isomers (calculated, isolated molecules, 298.15 K):

C5H12N2O3 (±1.9 kJ/mol):

isomer	enthalpy above the lowest of these (kJ/mol)
NCCOC(=O)[C@H](O)CN	0
CO[C@H]1OCNC[C@H]1NO	224
COCO[C@H]1CO[C@@H]1NN	275

C11H16N2O2S2 (±1.1 kJ/mol):

isomer	enthalpy above the lowest of these (kJ/mol)
CS[C@H]1CO[C@](C(N)=O)([C@H](C)c2cnsc2)C1	0
CS[C@H]1CO[C@@](C(N)=O)([C@@H](C)c2cnsc2)C1	1
CS[C@H]1CO[C@](C(N)=O)([C@@H](C)c2cnsc2)C1	4
CS[C@H]1CO[C@@](C(N)=O)([C@H](C)c2cnsc2)C1	4

C7H11F3O (±0.9 kJ/mol):

isomer	enthalpy above the lowest of these (kJ/mol)
O[C@@H]1CC[C@@H](C(F)(F)F)CC1	0
O[C@@H]1CC[C@H](C(F)(F)F)CC1	1

C4H4F3NO (±0.8 kJ/mol):

isomer	enthalpy above the lowest of these (kJ/mol)
O/C=C\C=N\C(F)(F)F	0
O/C=C/C=N/C(F)(F)F	27
O/C=C/C=N\C(F)(F)F	35
O/C=C\C=N/C(F)(F)F	44

C8H15N5O4S2 (±3 kJ/mol):

isomer	enthalpy above the lowest of these (kJ/mol)
Nc1nn[nH]c1CO[C@H]([C@@H]1OCCCS1)S(N)(=O)=O	0
CO[C@H]1NCC[C@]1(O)S[C@@H](c1nnn[nH]1)S(C)(=O)=O	32

C14H15N5O4 (±4 kJ/mol):

isomer	enthalpy above the lowest of these (kJ/mol)
CC(=O)Nc1c(C=O)ccc(NC(=O)c2nnc[nH]2)c1CCO	0
COC(=O)c1ncc(/N=N/c2c[nH]cn2)c(C(C)=O)c1CCO	207
COC(=O)c1nnc(C(=O)c2c(OCNN)ccc3c2CC3)[nH]1	314
CCOc1cnoc1OC[C@H](CO)c1ncnc2ncncc12	328
O=C(O[C@H]1CN[C@]2(OCc3cncnn3)N[C@@H]2C1)c1ccoc1	355

C8H11F3O2 (±1 kJ/mol):

isomer	enthalpy above the lowest of these (kJ/mol)
COC(=O)[C@H]1CCC[C@@H]1C(F)(F)F	0
COC(=O)[C@H]1CCC[C@H]1C(F)(F)F	11

C9H8N2O (±2 kJ/mol):

isomer	enthalpy above the lowest of these (kJ/mol)
N#CCC(=O)Cc1ccncc1	0
C#Cc1ccc(N)cc1C(N)=O	31
Nc1ccc(-c2ccno2)cc1	60
ONc1ccnc2ccccc12	81